Computed bonds broken and formed (gas phase, 298.15 K, bond dissociation enthalpies in kcal/mol, machine-learned potential, ±0.5 kcal/mol):

C#Cc1cc(N(C)C)n[nH]1 + Br (hydrogen bromide) -> C#CBr (bromoacetylene) + CN(C)c1cc[nH]n1: ΔH 19.0 kcal/mol
  broken: C-C in C#Cc1cc(N(C)C)n[nH]1 146.0, Br-H in Br (hydrogen bromide) 87.2
  formed: C-Br in C#CBr (bromoacetylene) 95.3, C-H in CN(C)c1cc[nH]n1 118.9